# Reaction enthalpies from bond strengths (calculated, isolated molecules, 298.15 K, bond dissociation enthalpies in kJ/mol, ±2 kJ/mol)

C=CCC(O)CF + chloromethane (CCl) → C=CCC(C)O + FCCl
Broken: C-C in C=CCC(O)CF 369.7, C-Cl in chloromethane (CCl) 349.7
Formed: C-C in C=CCC(C)O 364.9, C-Cl in FCCl 355.1
ΔH = 719.4 - 720.0 = -0.6 kJ/mol

C=CCC(O)[Si](C)(C)C + hydrogen bromide (Br) → C=CCBr + C[Si](C)(C)CO
Broken: C-C in C=CCC(O)[Si](C)(C)C 282.9, Br-H in hydrogen bromide (Br) 364.7
Formed: C-Br in C=CCBr 234.9, C-H in C[Si](C)(C)CO 377.4
ΔH = 647.6 - 612.3 = 35.3 kJ/mol